**Conformers (calculated, gas phase, atoms numbered as in the SMILES, hydrogens last, ±0.4 kJ/mol)**

**CC(C)c1cc2ccc(C#N)cc2o1**

| conformer | shape | relative energy (kJ/mol) |
| --- | --- | --- |
| 1 | C1-C2-C4-C5 -119° | 0.0 |
| 2 | C1-C2-C4-C5 -62° | 5.7 |

**CC(C)c1cc2ccc(C(C)(C)C)cc2o1**

| conformer | shape | relative energy (kJ/mol) |
| --- | --- | --- |
| 1 | C1-C2-C4-C5 -119°; C8-C9-C10-C11 180° | 0.0 |
| 2 | C1-C2-C4-C5 6°; C8-C9-C10-C11 -94° | 2.3 |
| 3 | C1-C2-C4-C5 -62°; C8-C9-C10-C11 180° | 6.0 |

**CC(C)c1cc2ccc(C3CC3)cc2o1**

| conformer | shape | relative energy (kJ/mol) |
| --- | --- | --- |
| 1 | C1-C2-C4-C5 -118°; C8-C9-C10-C11 -35° | 0.0 |
| 2 | C1-C2-C4-C5 -114°; C8-C9-C10-C11 145° | 0.0 |
| 3 | C1-C2-C4-C5 -118°; C8-C9-C10-C11 -126° | 3.1 |
| 4 | C1-C2-C4-C5 -62°; C8-C9-C10-C11 -36° | 6.0 |